Computed conformers (isolated molecules, atoms numbered as in the SMILES, hydrogens last, ±0.004 eV)

**N[C@H]1N[C@@H]1Oc1ccccc1**

| conformer | shape | relative energy (eV) |
| --- | --- | --- |
| 1 | H12-N1-C2-N3 -37°; N3-C4-O5-C6 83°; C4-O5-C6-C7 -11° | 0.000 |
| 2 | H12-N1-C2-N3 -31°; N3-C4-O5-C6 -156°; C4-O5-C6-C7 10° | 0.013 |
| 3 | H12-N1-C2-N3 90°; N3-C4-O5-C6 82°; C4-O5-C6-C7 -7° | 0.026 |
| 4 | H12-N1-C2-N3 88°; N3-C4-O5-C6 -157°; C4-O5-C6-C7 3° | 0.061 |

**N#C[C@](O)(CC=O)c1ccncc1**

| conformer | shape | relative energy (eV) |
| --- | --- | --- |
| 1 | C2-C3-O4-H14 -64°; C2-C3-C5-C6 66°; C3-C5-C6-O7 13°; C2-C3-C8-C9 -143°; hydrogen bond O4-H···O7 1.99 Å | 0.000 |
| 2 | C2-C3-O4-H14 -63°; C2-C3-C5-C6 66°; C3-C5-C6-O7 12°; C2-C3-C8-C9 35°; hydrogen bond O4-H···O7 1.99 Å | 0.001 |
| 3 | C2-C3-O4-H14 -170°; C2-C3-C5-C6 174°; C3-C5-C6-O7 -16°; C2-C3-C8-C9 56°; hydrogen bond O4-H···O7 1.96 Å | 0.084 |
| 4 | C2-C3-O4-H14 65°; C2-C3-C5-C6 -60°; C3-C5-C6-O7 3°; C2-C3-C8-C9 -163° | 0.119 |
| 5 | C2-C3-O4-H14 62°; C2-C3-C5-C6 62°; C3-C5-C6-O7 143°; C2-C3-C8-C9 -156° | 0.124 |

**O=C(O)CC=C=CCOc1ccccc1**

| conformer | shape | relative energy (eV) |
| --- | --- | --- |
| 1 | O1-C2-O3-H16 -7°; O1-C2-C4-C5 86°; C2-C4-C5-C6 -19°; C6-C7-C8-O9 -16°; C7-C8-O9-C10 -80° | 0.000 |
| 2 | O1-C2-O3-H16 0°; O1-C2-C4-C5 -8°; C2-C4-C5-C6 -126°; C6-C7-C8-O9 121°; C7-C8-O9-C10 -75° | 0.041 |
| 3 | O1-C2-O3-H16 0°; O1-C2-C4-C5 -9°; C2-C4-C5-C6 -128°; C6-C7-C8-O9 -121°; C7-C8-O9-C10 -176° | 0.052 |
| 4 | O1-C2-O3-H16 0°; O1-C2-C4-C5 -6°; C2-C4-C5-C6 -129°; C6-C7-C8-O9 -126°; C7-C8-O9-C10 -176° | 0.053 |
| 5 | O1-C2-O3-H16 0°; O1-C2-C4-C5 -10°; C2-C4-C5-C6 -128°; C6-C7-C8-O9 -117°; C7-C8-O9-C10 -76° | 0.082 |

**OCc1ccc(O)c(C2CC2)c1**

| conformer | shape | relative energy (eV) |
| --- | --- | --- |
| 1 | H13-O1-C2-C3 52°; O1-C2-C3-C4 -121°; C5-C6-O7-H18 -173°; C6-C8-C9-C10 -139° | 0.000 |
| 2 | H13-O1-C2-C3 170°; O1-C2-C3-C4 -35°; C5-C6-O7-H18 -173°; C6-C8-C9-C10 -138° | 0.062 |
| 3 | H13-O1-C2-C3 51°; O1-C2-C3-C4 57°; C5-C6-O7-H18 0°; C6-C8-C9-C10 146° | 0.075 |
| 4 | H13-O1-C2-C3 -50°; O1-C2-C3-C4 -63°; C5-C6-O7-H18 0°; C6-C8-C9-C10 157° | 0.092 |
| 5 | H13-O1-C2-C3 173°; O1-C2-C3-C4 -21°; C5-C6-O7-H18 0°; C6-C8-C9-C10 -157° | 0.141 |

**C#CCCCO**

| conformer | shape | relative energy (eV) |
| --- | --- | --- |
| 1 | C2-C3-C4-C5 64°; C3-C4-C5-O6 63°; C4-C5-O6-H14 -172° | 0.000 |
| 2 | C2-C3-C4-C5 -53°; C3-C4-C5-O6 -56°; C4-C5-O6-H14 83° | 0.010 |
| 3 | C2-C3-C4-C5 179°; C3-C4-C5-O6 61°; C4-C5-O6-H14 -179° | 0.023 |
| 4 | C2-C3-C4-C5 66°; C3-C4-C5-O6 62°; C4-C5-O6-H14 69° | 0.026 |
| 5 | C2-C3-C4-C5 179°; C3-C4-C5-O6 -60°; C4-C5-O6-H14 -68° | 0.030 |

**O/N=C/c1nc(C(F)F)[nH]c1Cl**

| conformer | shape | relative energy (eV) |
| --- | --- | --- |
| 1 | H13-O1-N2-C3 180°; N2-C3-C4-N5 180°; N5-C6-C7-F8 121° | 0.000 |
| 2 | H13-O1-N2-C3 180°; N2-C3-C4-N5 -1°; N5-C6-C7-F8 -121° | 0.052 |